Computed reaction energies (isolated molecules, 298.15 K, ±0.03 eV)

reaction: type; ΔH (eV); Gibbs energy of reaction (eV); log10 K
CCCc1ccc(Cc2ccccc2)nn1 → c1ccc(Cc2ccc(C3CC3)nn2)cc1 + hydrogen, [H][H]: reverse of the opening of the three-membered ring with hydrogen; 1.497; 1.171; -19.8
ClC(c1ccccc1)c1ccc(C2CC2)nn1 + hydrogen chloride, Cl → c1ccc(Cc2ccc(C3CC3)nn2)cc1 + chlorine, ClCl: reverse of the chlorination of a saturated carbon; 1.201; 1.169; -19.8
Clc1cccc(Cc2ccc(C3CC3)nn2)c1 + hydrogen chloride, Cl → c1ccc(Cc2ccc(C3CC3)nn2)cc1 + chlorine, ClCl: reverse of the chlorination of the aromatic ring; 1.234; 1.193; -20.2
O=[N+]([O-])c1ccccc1Cc1ccc(C2CC2)nn1 + water, O → c1ccc(Cc2ccc(C3CC3)nn2)cc1 + nitric acid, O[N+](=O)[O-]: reverse of the nitration of the aromatic ring with nitric acid; 1.255; 1.169; -19.8
Cc1ccc(C2CC2)nn1 + toluene, Cc1ccccc1 → c1ccc(Cc2ccc(C3CC3)nn2)cc1 + methane, C: reverse of the exchange of groups with methane; -0.130; 0.040; -0.7
Clc1ccc(Cc2ccc(C3CC3)nn2)cc1 + hydrogen chloride, Cl → c1ccc(Cc2ccc(C3CC3)nn2)cc1 + chlorine, ClCl: reverse of the chlorination of the aromatic ring; 1.276; 1.246; -21.1
O=[N+]([O-])c1cccc(Cc2ccc(C3CC3)nn2)c1 + water, O → c1ccc(Cc2ccc(C3CC3)nn2)cc1 + nitric acid, O[N+](=O)[O-]: reverse of the nitration of the aromatic ring with nitric acid; 1.342; 1.262; -21.3
CC(C)c1ccc(Cc2ccccc2)nn1 → c1ccc(Cc2ccc(C3CC3)nn2)cc1 + hydrogen, [H][H]: reverse of the opening of the three-membered ring with hydrogen; 1.545; 1.202; -20.3
Clc1ccc(Cc2ccccc2)nn1 + hydrogen chloride, Cl → c1ccc(Cc2cccnn2)cc1 + chlorine, ClCl: reverse of the chlorination of the aromatic ring; 1.270; 1.238; -20.9
ClC(c1ccccc1)c1cccnn1 + hydrogen chloride, Cl → c1ccc(Cc2cccnn2)cc1 + chlorine, ClCl: reverse of the chlorination of a saturated carbon; 1.191; 1.157; -19.6
Clc1ccccc1Cc1cccnn1 + hydrogen chloride, Cl → c1ccc(Cc2cccnn2)cc1 + chlorine, ClCl: reverse of the chlorination of the aromatic ring; 1.298; 1.261; -21.3
O=[N+]([O-])c1ccc(Cc2ccccc2)nn1 + water, O → c1ccc(Cc2cccnn2)cc1 + nitric acid, O[N+](=O)[O-]: reverse of the nitration of the aromatic ring with nitric acid; 1.130; 1.061; -17.9
O=[N+]([O-])c1cccc(Cc2cccnn2)c1 + water, O → c1ccc(Cc2cccnn2)cc1 + nitric acid, O[N+](=O)[O-]: reverse of the nitration of the aromatic ring with nitric acid; 1.334; 1.259; -21.3
toluene, Cc1ccccc1 + Cc1cccnn1 → c1ccc(Cc2cccnn2)cc1 + methane, C: reverse of the exchange of groups with methane; -0.119; 0.033; -0.6
O=[N+]([O-])c1ccc(-c2cc(Br)on2)cc1 + water, O → Brc1cc(-c2ccccc2)no1 + nitric acid, O[N+](=O)[O-]: reverse of the nitration of the aromatic ring with nitric acid; 1.284; 1.221; -20.6
Clc1cc(-c2ccccc2)no1 + hydrogen bromide, Br → Brc1cc(-c2ccccc2)no1 + hydrogen chloride, Cl: reverse of the exchange of bromine for chlorine; -0.035; -0.036; 0.6
Clc1ccccc1-c1cc(Br)on1 + hydrogen chloride, Cl → Brc1cc(-c2ccccc2)no1 + chlorine, ClCl: reverse of the chlorination of the aromatic ring; 1.186; 1.155; -19.5
Clc1ccc(-c2cc(Br)on2)cc1 + hydrogen chloride, Cl → Brc1cc(-c2ccccc2)no1 + chlorine, ClCl: reverse of the chlorination of the aromatic ring; 1.264; 1.240; -21.0
O=[N+]([O-])c1ccccc1-c1cc(Br)on1 + water, O → Brc1cc(-c2ccccc2)no1 + nitric acid, O[N+](=O)[O-]: reverse of the nitration of the aromatic ring with nitric acid; 1.073; 1.003; -16.9
Clc1cc(Br)on1 + hydrogen bromide, Br → Brc1cc(Br)on1 + hydrogen chloride, Cl: reverse of the exchange of bromine for chlorine; -0.046; -0.047; 0.8
Clc1cc(Br)no1 + hydrogen bromide, Br → Brc1cc(Br)on1 + hydrogen chloride, Cl: reverse of the exchange of bromine for chlorine; -0.036; -0.037; 0.6
O=[N+]([O-])c1c(Br)noc1Br + water, O → Brc1cc(Br)on1 + nitric acid, O[N+](=O)[O-]: reverse of the nitration of the aromatic ring with nitric acid; 0.797; 0.736; -12.4
Clc1c(Br)noc1Br + hydrogen chloride, Cl → Brc1cc(Br)on1 + chlorine, ClCl: reverse of the chlorination of the aromatic ring; 1.025; 1.007; -17.0
CCCc1cc(Br)on1 → Brc1cc(C2CC2)no1 + hydrogen, [H][H]: reverse of the opening of the three-membered ring with hydrogen; 1.563; 1.228; -20.8
Clc1cc(C2CC2)no1 + hydrogen bromide, Br → Brc1cc(C2CC2)no1 + hydrogen chloride, Cl: reverse of the exchange of bromine for chlorine; -0.036; -0.037; 0.6
Clc1c(C2CC2)noc1Br + hydrogen chloride, Cl → Brc1cc(C2CC2)no1 + chlorine, ClCl: reverse of the chlorination of the aromatic ring; 1.073; 1.052; -17.8
ClC1CC1c1cc(Br)on1 + hydrogen chloride, Cl → Brc1cc(C2CC2)no1 + chlorine, ClCl: reverse of the chlorination of a saturated carbon; 1.194; 1.169; -19.8
ClC1(c2cc(Br)on2)CC1 + hydrogen chloride, Cl → Brc1cc(C2CC2)no1 + chlorine, ClCl: reverse of the chlorination of a saturated carbon; 1.180; 1.144; -19.3
CC(C)c1cc(Br)on1 → Brc1cc(C2CC2)no1 + hydrogen, [H][H]: reverse of the opening of the three-membered ring with hydrogen; 1.616; 1.277; -21.6
O=[N+]([O-])c1c(C2CC2)noc1Br + water, O → Brc1cc(C2CC2)no1 + nitric acid, O[N+](=O)[O-]: reverse of the nitration of the aromatic ring with nitric acid; 0.958; 0.891; -15.1
Clc1cc(Cc2ccccc2)on1 + hydrogen bromide, Br → Brc1cc(Cc2ccccc2)on1 + hydrogen chloride, Cl: reverse of the exchange of bromine for chlorine; -0.046; -0.042; 0.7
ClC(c1ccccc1)c1cc(Br)no1 + hydrogen chloride, Cl → Brc1cc(Cc2ccccc2)on1 + chlorine, ClCl: reverse of the chlorination of a saturated carbon; 1.055; 1.022; -17.3
O=[N+]([O-])c1ccc(Cc2cc(Br)no2)cc1 + water, O → Brc1cc(Cc2ccccc2)on1 + nitric acid, O[N+](=O)[O-]: reverse of the nitration of the aromatic ring with nitric acid; 1.284; 1.211; -20.5
Clc1ccccc1Cc1cc(Br)no1 + hydrogen chloride, Cl → Brc1cc(Cc2ccccc2)on1 + chlorine, ClCl: reverse of the chlorination of the aromatic ring; 1.276; 1.232; -20.8
Cc1cc(Br)no1 + toluene, Cc1ccccc1 → Brc1cc(Cc2ccccc2)on1 + methane, C: reverse of the exchange of groups with methane; -0.098; 0.046; -0.8
O=[N+]([O-])c1cccc(Cc2cc(Br)no2)c1 + water, O → Brc1cc(Cc2ccccc2)on1 + nitric acid, O[N+](=O)[O-]: reverse of the nitration of the aromatic ring with nitric acid; 1.268; 1.188; -20.1
Clc1cccc(Cc2cc(Br)no2)c1 + hydrogen chloride, Cl → Brc1cc(Cc2ccccc2)on1 + chlorine, ClCl: reverse of the chlorination of the aromatic ring; 1.230; 1.193; -20.2